**Reaction energies (calculated, gas phase, 298.15 K, ±0.8 kcal/mol)**

{"reaction": "CC(C)(C)COC(=O)NCC(=O)O + C -> CC(C)C + CCOC(=O)NCC(=O)O", "type": "exchange of groups with methane", "delta_h_kcal_per_mol": 5.3, "gibbs_energy_of_reaction_kcal_per_mol": 2.4}
{"reaction": "CC(C)(C)COC(=O)NCC(F)(F)F + ClCl -> CC(C)(C)C(Cl)OC(=O)NCC(F)(F)F + Cl", "type": "chlorination of a saturated carbon", "delta_h_kcal_per_mol": -30.6, "gibbs_energy_of_reaction_kcal_per_mol": -30.0}
{"reaction": "CC(C)(C)COC(=O)NCCN + ClCl -> CC(C)(C)C(Cl)OC(=O)NCCN + Cl", "type": "chlorination of a saturated carbon", "delta_h_kcal_per_mol": -31.6, "gibbs_energy_of_reaction_kcal_per_mol": -30.8}
{"reaction": "CC(C)(C)COC(=O)NCCO + ClCl -> CC(C)(C)COC(=O)NCC(O)Cl + Cl", "type": "chlorination of a saturated carbon", "delta_h_kcal_per_mol": -35.3, "gibbs_energy_of_reaction_kcal_per_mol": -34.2}